Geometry (calculated, gas phase, Å, at the energy minimum)

**C#C[C@@H]1[C@@H](C(=O)O)CC[C@]2(Cl)CC[C@]2(F)[C@@H]1F, C12H13ClF2O2**

Rotational constants (GHz): 0.698, 0.334, 0.280

30
C#C[C@@H]1[C@@H](C(=O)O)CC[C@]2(Cl)CC[C@]2(F)[C@@H]1F C12H13ClF2O2
H -0.6416 2.6598 -2.7381
F 1.0859 1.5022 0.5837
H 2.0910 1.5829 -1.8430
C 0.2036 -1.7217 -0.3474
C 0.3743 0.2471 -1.9486
F -1.8842 1.0540 -1.2550
C -0.8648 0.8621 3.7570
C 0.0481 2.3979 -1.9394
H 1.4136 1.4928 -3.4901
C -0.7818 0.1305 1.1898
C -0.8492 0.5350 2.5976
C 1.1824 1.4712 -2.4301
H -0.2309 -3.7062 2.9704
O -1.8074 -2.4103 1.9679
C -0.2735 1.3138 0.3666
H 0.6386 -2.7175 -0.2543
C -0.6208 -2.2300 1.8987
H 1.9085 -0.4414 -0.6466
H 1.5673 -1.4984 -2.0065
H -0.8939 1.1482 4.7791
H -1.7953 -0.0866 0.8456
C -0.5246 1.2290 -1.1318
O 0.2777 -3.0248 2.5121
H -0.7809 -1.8487 -0.8035
C 1.1037 -0.8748 -1.2423
H 1.0417 -0.9789 1.4914
H 0.3277 3.2842 -1.3758
C 0.0512 -1.1561 1.0730
Cl -0.5858 -0.4294 -3.2987
H -0.7806 2.2141 0.7183

**C#C[C@@H]1[C@H](C(=O)O)CC[C@]2(Cl)CC[C@@]2(F)[C@H]1F, C12H13ClF2O2**

Rotational constants (GHz): 0.610, 0.426, 0.358

30
C#C[C@@H]1[C@H](C(=O)O)CC[C@]2(Cl)CC[C@@]2(F)[C@H]1F C12H13ClF2O2
H 0.0905 0.4837 -2.5546
H -5.1397 -0.8189 -0.0849
C -4.1149 -0.5540 -0.1632
H 2.9551 2.4206 0.7824
C 0.4560 -0.3629 -1.9722
H 3.1457 0.6809 1.1350
H 1.5120 1.0664 3.0097
H -0.9212 -3.3800 0.8655
F -1.5365 1.7083 1.3785
C 1.6873 0.0642 -1.1742
C 0.5171 0.5663 1.0904
C -1.5384 0.1142 -0.3575
C -2.9507 -0.2559 -0.2449
H -1.4934 1.0402 -0.9342
O -1.2263 -2.5356 0.5097
C -0.3748 -2.2193 -0.4819
C 2.4342 1.4872 0.9686
C 1.3011 1.4833 2.0294
H 0.8222 2.4538 2.1173
O 0.5380 -2.9316 -0.8077
C -0.7390 -0.9296 -1.1876
H 0.7697 -1.1291 -2.6793
F 0.9395 -0.7466 1.3405
H 2.4231 0.4905 -1.8577
H -1.3177 -0.2431 1.7743
Cl 0.6802 2.5647 -0.7904
C 1.3875 1.0664 -0.0889
H 2.1398 -0.8082 -0.7035
C -0.9938 0.4839 1.0307
H -1.4526 -1.2598 -1.9492

**C#C[C@H]1[C@@H](C(=O)O)CC[C@@]2(Cl)CC[C@@]2(F)[C@H]1F, C12H13ClF2O2**

Rotational constants (GHz): 0.652, 0.377, 0.312

30
C#C[C@H]1[C@@H](C(=O)O)CC[C@@]2(Cl)CC[C@@]2(F)[C@H]1F C12H13ClF2O2
H -2.1373 -0.6722 1.1302
C -0.7209 0.4715 -1.2005
H 3.7839 0.1712 0.0277
C 2.5134 -1.3539 0.9800
C -0.0377 -1.0386 1.3853
O -2.2738 2.7773 -0.7671
H -3.4179 -1.7472 -2.5026
H -3.1214 3.2390 -0.7498
C -2.6414 -1.1205 -2.1396
C 2.9901 -0.5247 -0.2328
H 1.1128 0.1606 -2.2958
O -3.3554 1.6068 0.8040
C -2.3692 1.7813 0.1411
Cl 1.6454 0.8041 2.4528
C -1.7543 -0.4107 -1.7392
C -1.2309 -0.0929 1.3030
F 1.7685 1.5860 -0.3138
H -0.3185 1.6823 0.5091
C 1.3170 -0.3950 1.1702
F 0.6245 -1.5493 -1.4084
H -0.1390 -1.8253 0.6397
H -0.6957 1.3665 -1.8231
H 3.2465 -1.0651 -1.1397
C -1.0937 0.9694 0.2206
H 3.1941 -1.4189 1.8226
C 0.6838 -0.1655 -1.3475
H 2.1664 -2.3465 0.7022
H -0.0217 -1.5284 2.3602
C 1.6506 0.2133 -0.2398
H -1.3683 0.4255 2.2510

**Nc1ccc(/C=C/Cc2ccccc2)cc1, C15H15N**

Rotational constants (GHz): 1.633, 0.177, 0.173

31
Nc1ccc(/C=C/Cc2ccccc2)cc1 C15H15N
H 0.3990 2.4524 3.6938
C 1.0038 2.3052 2.8080
H -0.6623 -4.5419 -0.6087
C -1.6034 -1.5590 -1.9337
H 3.8817 3.2854 4.0026
C 1.1993 1.5142 0.5219
C -3.3622 -3.2091 -2.1539
C -2.8813 -1.9183 -2.3549
H 3.1397 1.7871 -0.3455
H -1.8651 0.4405 -2.6107
C -2.5655 -4.1585 -1.5266
H -2.9368 -5.1611 -1.3689
N 2.8809 3.3608 3.9273
C -0.6012 0.4839 -0.8919
C -1.0733 -0.1613 -2.1588
H 2.4318 3.1271 4.7969
H -1.3453 0.5924 -0.1100
C 0.6570 0.8921 -0.6891
H 4.1341 2.8376 1.6398
H -0.2483 -0.1914 -2.8742
H -3.5053 -1.1819 -2.8450
H 0.1764 -2.2458 -0.9553
C 2.3407 2.7154 2.8129
H 1.3701 0.7603 -1.4982
C 2.5321 1.9303 0.5391
H -4.3573 -3.4702 -2.4862
C 3.0990 2.5217 1.6597
C -1.2874 -3.8089 -1.0996
C 0.4484 1.7158 1.6860
C -0.8130 -2.5190 -1.2992
H -0.5862 1.4043 1.7224

**Nc1ccc(/C=C\Cc2ccccc2)cc1, C15H15N**

Rotational constants (GHz): 1.094, 0.256, 0.228

31
Nc1ccc(/C=C\Cc2ccccc2)cc1 C15H15N
C -1.6148 -2.6579 1.5431
H -1.6534 -0.1497 0.0287
H 2.0620 -2.5820 2.6896
C 0.3458 -3.8172 2.3271
N 1.5935 1.8537 -4.3768
H 1.4727 0.9789 -4.8590
H 0.5185 -0.2214 -0.4691
H 1.2957 -0.2501 -2.7853
H -1.5274 -4.7713 1.8852
C -0.9346 -1.4385 1.5731
C -1.6426 -0.1780 1.1202
H -2.6848 -0.2464 1.4397
H -1.3043 1.3283 2.6847
C 0.1644 1.9022 -0.4036
C 1.0307 -2.6097 2.3660
C 1.0849 1.8660 -3.0763
H -2.6504 -2.6788 1.2270
C -0.3150 1.9833 0.9835
H 0.8388 -4.7333 2.6201
C 0.2881 3.0799 -1.1484
H 0.8124 3.9960 -3.0130
H 1.2925 2.6279 -4.9449
H 0.9322 -0.4906 2.0303
C 0.3943 -1.4287 1.9922
C -1.0644 1.0960 1.6533
C 0.9952 0.6871 -2.3348
C -0.9832 -3.8375 1.9138
H -0.0430 2.8935 1.5069
C 0.7309 3.0684 -2.4612
H 0.0212 4.0232 -0.6893
C 0.5439 0.7066 -1.0230

**C[S@@](=O)C#CC[N+](=O)[O-], C4H5NO3S**

Rotational constants (GHz): 3.960, 0.542, 0.499

14
C[S@@](=O)C#CC[N+](=O)[O-] C4H5NO3S
O -0.0284 1.5045 -2.9569
C 0.0494 -0.9822 -0.2362
H 1.4692 -2.5122 0.0736
S -1.0387 1.1490 -1.9501
H -1.6389 2.1181 0.1469
O 0.8112 -0.4998 2.2870
C -1.0118 2.4295 -0.6855
C -0.3852 -0.0726 -0.9023
N 1.0589 -1.6296 1.9174
H 0.0169 2.5821 -0.3707
O 1.6436 -2.4873 2.5556
H -1.4100 3.3242 -1.1574
H -0.1327 -2.8544 0.7328
C 0.5965 -2.0694 0.5459